Bond lengths and angles (computed, gas phase, atoms numbered as in the SMILES, hydrogens last):

O=C(C[C@@H](C[C@H]1CN1)c1ccccc1)[C@@H]1CCCCCCN1:

{"bond": "O1=C2", "length_angstrom": 1.213}
{"bond": "C2-C3", "length_angstrom": 1.514}
{"bond": "C3-C4", "length_angstrom": 1.533}
{"bond": "C4-C5", "length_angstrom": 1.536}
{"bond": "C5-C6", "length_angstrom": 1.503}
{"bond": "C6-C7", "length_angstrom": 1.475}
{"bond": "C7-N8", "length_angstrom": 1.476}
{"bond": "C4-C9", "length_angstrom": 1.512}
{"bond": "C9:C10", "length_angstrom": 1.395}
{"bond": "C10:C11", "length_angstrom": 1.390}
{"bond": "C11:C12", "length_angstrom": 1.391}
{"bond": "C12:C13", "length_angstrom": 1.390}
{"bond": "C13:C14", "length_angstrom": 1.391}
{"bond": "C2-C15", "length_angstrom": 1.524}
{"bond": "C15-C16", "length_angstrom": 1.536}
{"bond": "C16-C17", "length_angstrom": 1.530}
{"bond": "C17-C18", "length_angstrom": 1.537}
{"bond": "C18-C19", "length_angstrom": 1.535}
{"bond": "C19-C20", "length_angstrom": 1.526}
{"bond": "C20-C21", "length_angstrom": 1.521}
{"bond": "C21-N22", "length_angstrom": 1.459}
{"bond": "N8-C6", "length_angstrom": 1.472}
{"bond": "C14:C9", "length_angstrom": 1.395}
{"bond": "N22-C15", "length_angstrom": 1.451}

{"angle": "O1-C2-C3", "value_degrees": 120.6}
{"angle": "O1-C2-C15", "value_degrees": 121.2}
{"angle": "C3-C2-C15", "value_degrees": 118.2}
{"angle": "C2-C3-C4", "value_degrees": 114.4}
{"angle": "C3-C4-C5", "value_degrees": 110.7}
{"angle": "C3-C4-C9", "value_degrees": 113.0}
{"angle": "C5-C4-C9", "value_degrees": 110.0}
{"angle": "C4-C5-C6", "value_degrees": 113.3}
{"angle": "C5-C6-C7", "value_degrees": 120.4}
{"angle": "C5-C6-N8", "value_degrees": 118.9}
{"angle": "C7-C6-N8", "value_degrees": 60.1}
{"angle": "C6-C7-N8", "value_degrees": 59.8}
{"angle": "C7-N8-C6", "value_degrees": 60.0}
{"angle": "C4-C9-C10", "value_degrees": 119.7}

O=C(CC(F)(F)F)[C@@H]1CCC[C@@]2(C(F)F)OCC[C@@H]2O1:

{"bond": "O1=C2", "length_angstrom": 1.206}
{"bond": "C2-C3", "length_angstrom": 1.514}
{"bond": "C3-C4", "length_angstrom": 1.504}
{"bond": "C4-F5", "length_angstrom": 1.343}
{"bond": "C4-F6", "length_angstrom": 1.335}
{"bond": "C4-F7", "length_angstrom": 1.333}
{"bond": "C2-C8", "length_angstrom": 1.521}
{"bond": "C8-C9", "length_angstrom": 1.533}
{"bond": "C9-C10", "length_angstrom": 1.530}
{"bond": "C10-C11", "length_angstrom": 1.531}
{"bond": "C11-C12", "length_angstrom": 1.534}
{"bond": "C12-C13", "length_angstrom": 1.531}
{"bond": "C13-F14", "length_angstrom": 1.361}
{"bond": "C13-F15", "length_angstrom": 1.358}
{"bond": "C12-O16", "length_angstrom": 1.420}
{"bond": "O16-C17", "length_angstrom": 1.443}
{"bond": "C17-C18", "length_angstrom": 1.532}
{"bond": "C18-C19", "length_angstrom": 1.523}
{"bond": "C19-O20", "length_angstrom": 1.407}
{"bond": "O20-C8", "length_angstrom": 1.417}
{"bond": "C19-C12", "length_angstrom": 1.534}

{"angle": "O1-C2-C3", "value_degrees": 123.7}
{"angle": "O1-C2-C8", "value_degrees": 120.2}
{"angle": "C3-C2-C8", "value_degrees": 116.0}
{"angle": "C2-C3-C4", "value_degrees": 114.0}
{"angle": "C3-C4-F5", "value_degrees": 109.8}
{"angle": "C3-C4-F6", "value_degrees": 112.2}
{"angle": "C3-C4-F7", "value_degrees": 112.5}
{"angle": "F5-C4-F6", "value_degrees": 107.0}
{"angle": "F5-C4-F7", "value_degrees": 107.0}
{"angle": "F6-C4-F7", "value_degrees": 108.0}
{"angle": "C2-C8-C9", "value_degrees": 107.9}
{"angle": "C2-C8-O20", "value_degrees": 107.3}
{"angle": "C9-C8-O20", "value_degrees": 115.9}
{"angle": "C8-C9-C10", "value_degrees": 115.0}

O=C(CC(F)(F)F)NC1(B(O)O)CC1:

{"bond": "O1=C2", "length_angstrom": 1.226}
{"bond": "C2-C3", "length_angstrom": 1.523}
{"bond": "C3-C4", "length_angstrom": 1.505}
{"bond": "C4-F5", "length_angstrom": 1.349}
{"bond": "C4-F6", "length_angstrom": 1.334}
{"bond": "C4-F7", "length_angstrom": 1.333}
{"bond": "C2-N8", "length_angstrom": 1.342}
{"bond": "N8-C9", "length_angstrom": 1.448}
{"bond": "C9-B10", "length_angstrom": 1.574}
{"bond": "B10-O11", "length_angstrom": 1.365}
{"bond": "B10-O12", "length_angstrom": 1.351}
{"bond": "C9-C13", "length_angstrom": 1.504}
{"bond": "C13-C14", "length_angstrom": 1.493}
{"bond": "C14-C9", "length_angstrom": 1.523}

{"angle": "O1-C2-C3", "value_degrees": 119.4}
{"angle": "O1-C2-N8", "value_degrees": 123.9}
{"angle": "C3-C2-N8", "value_degrees": 116.6}
{"angle": "C2-C3-C4", "value_degrees": 115.6}
{"angle": "C3-C4-F5", "value_degrees": 112.1}
{"angle": "C3-C4-F6", "value_degrees": 110.8}
{"angle": "C3-C4-F7", "value_degrees": 112.2}
{"angle": "F5-C4-F6", "value_degrees": 106.7}
{"angle": "F5-C4-F7", "value_degrees": 107.0}
{"angle": "F6-C4-F7", "value_degrees": 107.8}
{"angle": "C2-N8-C9", "value_degrees": 124.6}
{"angle": "N8-C9-B10", "value_degrees": 119.9}
{"angle": "N8-C9-C13", "value_degrees": 113.2}
{"angle": "N8-C9-C14", "value_degrees": 115.3}

O=C(CC(F)(F)F)N[C@@]1(C(F)F)N[C@@H]2CC[C@@H]2[C@@H]1/C=N/O:

{"bond": "O1=C2", "length_angstrom": 1.218}
{"bond": "C2-C3", "length_angstrom": 1.523}
{"bond": "C3-C4", "length_angstrom": 1.506}
{"bond": "C4-F5", "length_angstrom": 1.346}
{"bond": "C4-F6", "length_angstrom": 1.334}
{"bond": "C4-F7", "length_angstrom": 1.334}
{"bond": "C2-N8", "length_angstrom": 1.356}
{"bond": "N8-C9", "length_angstrom": 1.455}
{"bond": "C9-C10", "length_angstrom": 1.532}
{"bond": "C10-F11", "length_angstrom": 1.350}
{"bond": "C10-F12", "length_angstrom": 1.364}
{"bond": "C9-N13", "length_angstrom": 1.462}
{"bond": "N13-C14", "length_angstrom": 1.464}
{"bond": "C14-C15", "length_angstrom": 1.546}
{"bond": "C15-C16", "length_angstrom": 1.550}
{"bond": "C16-C17", "length_angstrom": 1.550}
{"bond": "C17-C18", "length_angstrom": 1.530}
{"bond": "C18-C19", "length_angstrom": 1.490}
{"bond": "C19=N20", "length_angstrom": 1.275}
{"bond": "N20-O21", "length_angstrom": 1.402}
{"bond": "C18-C9", "length_angstrom": 1.564}
{"bond": "C17-C14", "length_angstrom": 1.555}

{"angle": "O1-C2-C3", "value_degrees": 120.3}
{"angle": "O1-C2-N8", "value_degrees": 123.8}
{"angle": "C3-C2-N8", "value_degrees": 115.9}
{"angle": "C2-C3-C4", "value_degrees": 115.5}
{"angle": "C3-C4-F5", "value_degrees": 112.1}
{"angle": "C3-C4-F6", "value_degrees": 112.0}
{"angle": "C3-C4-F7", "value_degrees": 110.7}
{"angle": "F5-C4-F6", "value_degrees": 107.1}
{"angle": "F5-C4-F7", "value_degrees": 106.9}
{"angle": "F6-C4-F7", "value_degrees": 107.7}
{"angle": "C2-N8-C9", "value_degrees": 123.7}
{"angle": "N8-C9-C10", "value_degrees": 103.7}
{"angle": "N8-C9-N13", "value_degrees": 111.6}
{"angle": "N8-C9-C18", "value_degrees": 111.8}

O=C(CC(F)(F)F)N[C@@]1(C(F)F)N[C@@H]2CC[C@@H]2[C@H]1/C=N\O:

{"bond": "O1=C2", "length_angstrom": 1.217}
{"bond": "C2-C3", "length_angstrom": 1.526}
{"bond": "C3-C4", "length_angstrom": 1.506}
{"bond": "C4-F5", "length_angstrom": 1.334}
{"bond": "C4-F6", "length_angstrom": 1.335}
{"bond": "C4-F7", "length_angstrom": 1.347}
{"bond": "C2-N8", "length_angstrom": 1.357}
{"bond": "N8-C9", "length_angstrom": 1.471}
{"bond": "C9-C10", "length_angstrom": 1.521}
{"bond": "C10-F11", "length_angstrom": 1.355}
{"bond": "C10-F12", "length_angstrom": 1.359}
{"bond": "C9-N13", "length_angstrom": 1.437}
{"bond": "N13-C14", "length_angstrom": 1.463}
{"bond": "C14-C15", "length_angstrom": 1.550}
{"bond": "C15-C16", "length_angstrom": 1.551}
{"bond": "C16-C17", "length_angstrom": 1.544}
{"bond": "C17-C18", "length_angstrom": 1.534}
{"bond": "C18-C19", "length_angstrom": 1.493}
{"bond": "C19=N20", "length_angstrom": 1.277}
{"bond": "N20-O21", "length_angstrom": 1.399}
{"bond": "C18-C9", "length_angstrom": 1.546}
{"bond": "C17-C14", "length_angstrom": 1.543}

{"angle": "O1-C2-C3", "value_degrees": 119.9}
{"angle": "O1-C2-N8", "value_degrees": 125.6}
{"angle": "C3-C2-N8", "value_degrees": 114.5}
{"angle": "C2-C3-C4", "value_degrees": 114.6}
{"angle": "C3-C4-F5", "value_degrees": 110.9}
{"angle": "C3-C4-F6", "value_degrees": 112.1}
{"angle": "C3-C4-F7", "value_degrees": 112.2}
{"angle": "F5-C4-F6", "value_degrees": 107.6}
{"angle": "F5-C4-F7", "value_degrees": 106.8}
{"angle": "F6-C4-F7", "value_degrees": 106.9}
{"angle": "C2-N8-C9", "value_degrees": 126.7}
{"angle": "N8-C9-C10", "value_degrees": 108.7}
{"angle": "N8-C9-N13", "value_degrees": 115.0}
{"angle": "N8-C9-C18", "value_degrees": 109.1}

O=C(CC(F)(F)F)N[C@@]1(C(F)F)N[C@@H]2CC[C@H]2[C@@H]1/C=N\O:

{"bond": "O1=C2", "length_angstrom": 1.217}
{"bond": "C2-C3", "length_angstrom": 1.524}
{"bond": "C3-C4", "length_angstrom": 1.506}
{"bond": "C4-F5", "length_angstrom": 1.344}
{"bond": "C4-F6", "length_angstrom": 1.337}
{"bond": "C4-F7", "length_angstrom": 1.333}
{"bond": "C2-N8", "length_angstrom": 1.355}
{"bond": "N8-C9", "length_angstrom": 1.451}
{"bond": "C9-C10", "length_angstrom": 1.530}
{"bond": "C10-F11", "length_angstrom": 1.362}
{"bond": "C10-F12", "length_angstrom": 1.352}
{"bond": "C9-N13", "length_angstrom": 1.489}
{"bond": "N13-C14", "length_angstrom": 1.452}
{"bond": "C14-C15", "length_angstrom": 1.547}
{"bond": "C15-C16", "length_angstrom": 1.573}
{"bond": "C16-C17", "length_angstrom": 1.552}
{"bond": "C17-C18", "length_angstrom": 1.514}
{"bond": "C18-C19", "length_angstrom": 1.494}
{"bond": "C19=N20", "length_angstrom": 1.276}
{"bond": "N20-O21", "length_angstrom": 1.401}
{"bond": "C18-C9", "length_angstrom": 1.601}
{"bond": "C17-C14", "length_angstrom": 1.494}

{"angle": "O1-C2-C3", "value_degrees": 120.6}
{"angle": "O1-C2-N8", "value_degrees": 123.9}
{"angle": "C3-C2-N8", "value_degrees": 115.4}
{"angle": "C2-C3-C4", "value_degrees": 115.5}
{"angle": "C3-C4-F5", "value_degrees": 112.1}
{"angle": "C3-C4-F6", "value_degrees": 110.4}
{"angle": "C3-C4-F7", "value_degrees": 112.4}
{"angle": "F5-C4-F6", "value_degrees": 106.9}
{"angle": "F5-C4-F7", "value_degrees": 107.3}
{"angle": "F6-C4-F7", "value_degrees": 107.4}
{"angle": "C2-N8-C9", "value_degrees": 123.8}
{"angle": "N8-C9-C10", "value_degrees": 105.5}
{"angle": "N8-C9-N13", "value_degrees": 113.7}
{"angle": "N8-C9-C18", "value_degrees": 112.8}